Distorted molecules: calculated positions (Å) and forces (eV/Å, ±0.009); atoms in the order of the SMILES, hydrogens last

## O=C(COC(F)(F)F)/N=C\OC(F)(F)F

Energy above the relaxed shape: 0.220 eV

atom x y z Fx Fy Fz
O1 1.632 1.193 -2.065 -1.048 -0.091 0.486
C2 0.635 0.965 -1.410 0.904 -0.407 -0.178
C3 0.264 1.810 -0.200 1.413 -0.360 -0.161
O4 -0.505 1.031 0.708 0.053 1.007 0.346
C5 -1.109 1.796 1.656 -0.753 -1.388 0.051
F6 -2.020 2.624 1.099 0.751 -0.260 0.690
F7 -0.260 2.501 2.410 -0.426 -0.020 -0.583
F8 -1.745 0.923 2.455 0.205 0.878 -0.366
N9 -0.296 -0.050 -1.735 0.389 1.828 -0.431
C10 -0.196 -1.193 -1.290 -0.688 -1.774 0.439
O11 0.816 -1.588 -0.439 0.239 -0.140 -0.089
C12 0.738 -2.864 0.029 -2.019 -0.610 -0.182
F13 1.731 -3.123 0.792 1.536 0.038 0.355
F14 0.636 -3.776 -0.942 0.601 0.339 -0.329
F15 -0.368 -3.061 0.759 -0.346 0.525 0.116
H16 -0.272 2.652 -0.590 -0.530 0.563 0.012
H17 1.217 2.162 0.261 -0.769 -0.310 -0.301
H18 -0.952 -1.953 -1.523 0.485 0.181 0.127

Bond to hydrogen, length, relaxed length, force on H away from its neighbour:
C3–H16 1.072 1.092 0.703
C3–H17 1.116 1.087 -0.879
C10–H18 1.097 1.083 -0.487

## N#CC[C@H]1C[C@H]1/C=C/Cc1ccccc1

Energy above the relaxed shape: 6.663 eV

atom x y z Fx Fy Fz
N1 2.017 -0.716 -2.887 -0.298 0.239 1.714
C2 2.020 -0.719 -1.714 1.325 -1.371 0.320
C3 2.270 -0.939 -0.173 2.199 2.686 -3.262
C4 2.027 -2.239 0.360 5.170 -4.421 -1.170
C5 1.480 -2.507 1.785 -4.835 8.900 -8.737
C6 0.844 -2.965 0.501 -5.674 9.867 0.311
C7 -0.496 -1.939 -0.150 3.389 -3.521 2.997
C8 -1.066 -1.018 0.572 0.507 0.315 3.635
C9 -2.165 -0.194 0.076 -2.631 -1.180 0.172
C10 -1.726 1.172 -0.082 2.561 5.552 -0.364
C11 -2.078 2.282 0.774 1.404 -1.653 -2.567
C12 -1.508 3.551 0.474 -0.302 2.415 2.232
C13 -0.612 3.896 -0.560 -3.457 -5.956 2.704
C14 -0.218 2.755 -1.264 3.999 7.487 -3.980
C15 -0.644 1.594 -1.063 -5.068 -11.459 0.186
H16 3.257 -0.418 0.114 -0.861 -1.530 -0.816
H17 1.672 -0.204 0.165 -2.794 2.184 1.773
H18 2.822 -2.980 -0.044 -0.682 1.318 1.119
H19 1.302 -1.522 2.066 -0.890 0.818 1.828
H20 1.860 -3.210 2.142 6.065 -9.814 6.906
H21 0.618 -3.843 0.227 -0.770 -6.561 -1.632
H22 -0.874 -2.352 -1.028 -0.410 -0.076 -1.683
H23 -0.777 -0.850 1.724 -0.296 -0.230 -2.782
H24 -2.529 -0.674 -0.872 0.193 0.714 0.609
H25 -3.038 -0.227 0.818 1.054 0.055 -0.981
H26 -2.700 2.079 1.619 -0.438 0.377 0.375
H27 -1.720 4.387 1.259 0.134 -1.472 -1.527
H28 -0.195 4.781 -0.535 1.951 4.236 -0.529
H29 0.442 2.954 -2.168 -0.537 -0.529 1.256
H30 -0.430 0.659 -1.828 -0.008 2.611 1.893

Bond to hydrogen, length, relaxed length, force on H away from its neighbour:
C3–H16 1.152 1.089 -1.632
C3–H17 1.006 1.090 3.852
C4–H18 1.159 1.081 -1.700
C5–H19 1.040 1.080 1.421
C5–H20 0.875 1.079 13.333
C6–H21 0.947 1.082 6.738
C7–H22 1.041 1.086 1.598
C8–H23 1.200 1.085 -2.775
C9–H24 1.123 1.091 -0.882
C9–H25 1.146 1.091 -1.439
C11–H26 1.069 1.083 0.480
C12–H27 1.166 1.081 -2.107
C13–H28 0.979 1.081 4.648
C14–H29 1.137 1.081 -1.403
C15–H30 1.227 1.083 -3.172

## C=CC/C(CCl)=N\O

Energy above the relaxed shape: 5.443 eV

atom x y z Fx Fy Fz
C1 -2.469 -0.012 0.459 9.150 2.569 -9.299
C2 -1.200 -0.654 0.359 -7.101 -1.546 4.004
C3 -0.282 -0.566 -0.649 4.390 4.852 -4.675
C4 1.008 0.236 0.104 -8.981 -3.026 -6.045
C5 1.170 1.579 0.128 -4.627 2.820 -5.422
Cl6 1.481 2.279 -1.557 -0.170 -0.378 0.537
N7 1.884 -0.398 0.511 9.098 -8.230 5.164
O8 1.660 -1.937 0.514 -9.632 7.084 -5.089
H9 -3.248 -0.169 0.944 -6.190 -1.604 5.078
H10 -2.754 0.800 -0.606 1.064 -2.402 3.410
H11 -1.001 -1.509 1.062 -0.280 1.118 -0.275
H12 0.098 -1.422 -1.293 -0.509 0.760 1.660
H13 -0.550 0.273 -1.439 0.061 -1.614 1.370
H14 1.930 1.821 0.614 6.329 2.339 4.355
H15 0.295 2.041 0.424 -1.644 1.252 0.776
H16 2.312 -2.333 0.843 9.043 -3.996 4.450

Bond to hydrogen, length, relaxed length, force on H away from its neighbour:
C1–H9 0.931 1.080 8.095
C1–H10 1.369 1.082 -4.298
C2–H11 1.125 1.084 -1.071
C3–H12 1.137 1.089 -1.683
C3–H13 1.183 1.089 -2.073
C5–H14 0.934 1.084 8.022
C5–H15 1.033 1.087 2.175
O8–H16 0.831 0.959 10.764

## FC(F)(F)[C@H](Br)CCc1ccc(Cl)cc1

Energy above the relaxed shape: 4.207 eV

atom x y z Fx Fy Fz
F1 2.109 1.213 -2.386 1.345 -1.750 1.500
C2 2.626 0.020 -1.902 -1.624 -2.771 -2.682
F3 3.753 0.104 -1.257 0.327 1.104 -0.461
F4 2.886 -0.735 -3.130 -0.319 1.544 2.500
C5 1.608 -0.781 -1.001 -2.406 7.188 1.391
Br6 2.190 -2.247 -0.108 0.829 -1.744 0.450
C7 0.156 -0.799 -1.611 4.318 -1.274 -5.018
C8 -0.954 -1.342 -0.791 3.838 3.707 3.820
C9 -1.042 -0.165 0.391 1.115 -7.750 -0.500
C10 -0.639 -0.585 1.698 0.213 -0.232 -0.341
C11 -0.775 0.215 2.760 -0.961 3.851 0.580
C12 -1.443 1.497 2.419 1.302 0.420 5.185
Cl13 -1.551 2.754 3.773 0.175 -1.186 -0.700
C14 -1.924 1.929 1.288 1.830 -5.153 -3.781
C15 -1.651 0.930 0.185 -3.818 7.891 -1.060
H16 1.481 0.160 -0.107 0.498 -2.618 -2.064
H17 0.435 -1.452 -2.579 -1.220 0.522 1.770
H18 0.087 0.173 -2.207 -0.700 -0.830 1.609
H19 -1.759 -1.294 -1.397 -3.044 -0.719 -1.260
H20 -0.584 -2.234 -0.281 -0.894 -0.256 -0.470
H21 -0.194 -1.527 1.887 0.446 -0.920 -0.379
H22 -0.337 0.162 3.787 -0.668 -0.478 -1.166
H23 -2.258 2.817 0.960 -1.317 2.996 -0.178
H24 -2.016 1.393 -0.806 0.734 -1.541 1.255

Bond to hydrogen, length, relaxed length, force on H away from its neighbour:
C5–H16 1.304 1.089 -3.352
C7–H17 1.201 1.090 -1.995
C7–H18 1.142 1.093 -1.504
C8–H19 1.009 1.091 3.152
C8–H20 1.092 1.091 -0.313
C10–H21 1.059 1.083 0.938
C11–H22 1.118 1.079 -1.310
C14–H23 1.004 1.080 3.147
C15–H24 1.153 1.082 -1.930

## FC(F)[C@H](F)CC(F)(F)F

Energy above the relaxed shape: 0.711 eV

atom x y z Fx Fy Fz
F1 -0.129 0.371 2.472 -0.001 0.007 -0.009
C2 -0.770 1.009 1.467 -0.035 -0.007 0.034
F3 -0.118 2.174 1.236 0.018 0.032 -0.012
C4 -0.737 0.174 0.204 0.067 -0.079 -0.021
F5 -1.573 -0.903 0.414 -0.013 0.015 -0.003
C6 0.662 -0.298 -0.120 0.185 -0.449 0.603
C7 0.785 -0.870 -1.508 2.252 -4.861 6.001
F8 0.431 -0.095 -2.325 -3.159 6.949 -7.259
F9 0.060 -1.977 -1.672 -0.257 -1.115 0.322
F10 2.057 -1.178 -1.777 0.982 -0.612 0.256
H11 -1.787 1.226 1.789 0.001 0.000 0.002
H12 -1.153 0.772 -0.607 -0.042 0.026 -0.001
H13 0.974 -1.054 0.596 -0.014 0.086 0.096
H14 1.348 0.546 -0.059 0.016 0.010 -0.007

Bond to hydrogen, length, relaxed length, force on H away from its neighbour:
C2–H11 1.089 1.089 0.000
C4–H12 1.090 1.090 0.031
C6–H13 1.087 1.087 -0.001
C6–H14 1.089 1.089 0.017

## S=C(Cc1ccncc1)OCOc1ccccc1

Energy above the relaxed shape: 0.444 eV

atom x y z Fx Fy Fz
S1 -3.619 -1.056 1.175 -0.172 -0.152 0.317
C2 -2.759 -0.151 0.145 0.429 0.096 -0.573
C3 -2.713 1.343 0.109 -1.057 1.429 1.644
C4 -1.377 1.872 0.651 -1.727 -1.162 -0.059
C5 -0.406 2.228 -0.225 2.302 1.319 -1.258
C6 0.880 2.603 0.289 -2.342 -1.345 -0.398
N7 1.142 2.508 1.573 1.319 0.803 0.093
C8 0.171 2.195 2.407 -1.336 -0.398 0.260
C9 -1.118 1.853 2.023 1.088 0.360 -1.351
O10 -1.941 -0.621 -0.806 0.142 0.014 0.581
C11 -1.607 -2.016 -0.737 -0.135 -0.132 -0.665
O12 -0.547 -2.229 -1.593 0.321 -0.174 -0.300
C13 0.723 -1.863 -1.166 -0.758 -0.290 -0.516
C14 0.930 -1.132 -0.031 0.758 0.796 1.182
C15 2.262 -0.809 0.310 -0.602 0.582 0.893
C16 3.321 -1.177 -0.485 0.367 0.514 0.854
C17 3.057 -1.875 -1.631 1.720 -0.854 -1.537
C18 1.796 -2.244 -1.978 -1.119 0.615 1.068
H19 -2.863 1.702 -0.906 -0.007 -0.064 -0.078
H20 -3.549 1.755 0.778 1.077 -0.672 -1.071
H21 -0.556 2.277 -1.325 -0.061 -0.186 0.992
H22 1.661 2.831 -0.392 0.680 0.328 -0.321
H23 0.378 2.201 3.448 0.509 -0.025 0.746
H24 -1.861 1.529 2.692 -0.685 -0.201 0.873
H25 -2.472 -2.561 -1.114 0.227 -0.164 0.017
H26 -1.373 -2.315 0.276 -0.048 0.154 0.316
H27 0.125 -0.759 0.608 0.307 -0.233 -0.332
H28 2.461 -0.212 1.213 -0.260 -0.354 -0.464
H29 4.328 -0.913 -0.186 -0.064 -0.023 -0.154
H30 3.878 -2.179 -2.313 -0.539 0.268 0.616
H31 1.610 -2.792 -2.840 -0.334 -0.854 -1.372

Bond to hydrogen, length, relaxed length, force on H away from its neighbour:
C3–H19 1.087 1.090 0.053
C3–H20 1.147 1.086 -1.651
C5–H21 1.111 1.081 -0.982
C6–H22 1.061 1.083 0.777
C8–H23 1.061 1.082 0.831
C9–H24 1.051 1.083 1.102
C11–H25 1.090 1.086 -0.104
C11–H26 1.082 1.091 0.243
C14–H27 1.093 1.080 -0.500
C15–H28 1.101 1.081 -0.620
C16–H29 1.083 1.079 -0.108
C17–H30 1.110 1.081 -0.851
C18–H31 1.038 1.081 1.650

## O=C(CCCO)NCCl

Energy above the relaxed shape: 0.263 eV

atom x y z Fx Fy Fz
O1 -1.312 0.776 0.522 -1.005 0.496 1.295
C2 -0.466 0.731 -0.329 0.216 0.028 -0.226
C3 -0.414 -0.449 -1.235 -0.595 -0.258 -0.338
C4 0.307 -1.620 -0.565 1.192 -0.630 -2.260
C5 -0.152 -1.939 0.794 -1.631 -1.926 0.906
O6 -1.586 -2.061 0.873 0.415 -0.579 -0.192
N7 0.481 1.720 -0.460 0.021 -1.556 -1.557
C8 0.652 2.700 0.496 0.693 0.640 0.340
Cl9 1.808 2.197 1.802 -0.136 0.070 0.016
H10 0.036 -0.180 -2.174 0.416 -0.091 -0.460
H11 -1.451 -0.765 -1.461 0.496 0.351 0.272
H12 0.181 -2.507 -1.255 0.079 0.839 0.802
H13 1.394 -1.407 -0.557 -0.366 -0.141 0.133
H14 0.123 -1.224 1.509 0.751 1.190 0.907
H15 0.247 -2.920 1.149 -0.220 0.739 -0.431
H16 -1.952 -1.176 0.901 0.114 0.290 -0.012
H17 1.223 1.507 -1.112 -0.026 0.286 0.220
H18 1.073 3.591 0.057 0.139 0.157 0.025
H19 -0.291 2.910 0.941 -0.549 0.096 0.558

Bond to hydrogen, length, relaxed length, force on H away from its neighbour:
C3–H10 1.075 1.090 0.553
C3–H11 1.107 1.088 -0.620
C4–H12 1.131 1.090 -1.156
C4–H13 1.108 1.093 -0.385
C5–H14 1.048 1.094 1.628
C5–H15 1.117 1.089 -0.865
O6–H16 0.958 0.964 0.224
N7–H17 1.010 1.005 -0.221
C8–H18 1.079 1.083 0.174
C8–H19 1.064 1.083 0.739

## N#C[C@H]1C(=O)N[C@@H]1CCO

Energy above the relaxed shape: 1.599 eV

atom x y z Fx Fy Fz
N1 -1.928 -2.769 0.182 -0.046 -0.020 -0.002
C2 -0.998 -2.097 0.326 0.051 0.030 0.008
C3 0.162 -1.239 0.463 0.112 -0.093 -0.043
C4 1.511 -1.816 -0.051 -0.007 -0.050 -0.001
O5 2.179 -2.778 0.197 0.005 0.010 -0.002
N6 1.649 -0.766 -0.915 -0.008 0.014 -0.009
C7 0.347 -0.153 -0.638 -0.032 0.032 0.035
C8 0.395 1.291 -0.188 0.751 0.738 -1.326
C9 -0.979 1.823 0.162 2.541 0.530 -1.729
O10 -1.181 1.003 1.221 -8.409 0.857 3.078
H11 0.226 -0.841 1.472 0.034 -0.046 -0.041
H12 2.316 -0.618 -1.654 0.000 0.006 0.009
H13 -0.362 -0.283 -1.457 -0.003 -0.011 -0.007
H14 0.815 1.901 -0.990 0.264 -0.078 -0.126
H15 1.057 1.382 0.675 -0.071 0.052 0.007
H16 -0.914 2.883 0.413 -0.122 0.084 0.118
H17 -1.649 1.714 -0.697 -0.249 -0.219 0.184
H18 -2.373 1.296 1.429 5.191 -1.838 -0.153

Bond to hydrogen, length, relaxed length, force on H away from its neighbour:
C3–H11 1.087 1.087 -0.053
N6–H12 1.006 1.006 -0.006
C7–H13 1.091 1.091 0.009
C8–H14 1.092 1.092 0.151
C8–H15 1.091 1.091 -0.033
C9–H16 1.091 1.091 0.101
C9–H17 1.095 1.095 0.030
O10–H18 1.245 0.958 -5.428